Conformers of C=CCCNC(=O)CCC=C (calculated, gas phase, atoms numbered as in the SMILES, hydrogens last, from a machine-learned potential, ±0.1 kcal/mol):

conformer	shape	relative energy (kcal/mol)
1	C1-C2-C3-C4 117°; C2-C3-C4-N5 -65°; C3-C4-N5-C6 -86°; C4-N5-C6-O7 -5°; N5-C6-C8-C9 -147°	0.00
2	C1-C2-C3-C4 -114°; C2-C3-C4-N5 63°; C3-C4-N5-C6 79°; C4-N5-C6-O7 7°; N5-C6-C8-C9 43°	0.08
3	C1-C2-C3-C4 -110°; C2-C3-C4-N5 63°; C3-C4-N5-C6 78°; C4-N5-C6-O7 8°; N5-C6-C8-C9 126°	0.20
4	C1-C2-C3-C4 110°; C2-C3-C4-N5 -65°; C3-C4-N5-C6 -98°; C4-N5-C6-O7 -8°; N5-C6-C8-C9 126°	0.64
5	C1-C2-C3-C4 115°; C2-C3-C4-N5 -61°; C3-C4-N5-C6 -161°; C4-N5-C6-O7 4°; N5-C6-C8-C9 177°	0.91